Effects of one substituent, calculated (gas phase, 298.15 K, machine-learned potential, ±1.8 kJ/mol):

Bond dissociation enthalpy:

| substituent | molecule | product | bond dissociation enthalpy (kJ/mol) |
| --- | --- | --- | --- |
| methyl | CCC(C)CSC | CCC(C)[CH]SC + [H] | 387 |
| hydroxymethyl | CSCC(C)CCO | CS[CH]C(C)CCO + [H] | 388 |
| nitro | CSCC(C)C[N+](=O)[O-] | CS[CH]C(C)C[N+](=O)[O-] + [H] | 389 |
| H | CSCC(C)C | CS[CH]C(C)C + [H] | 389 |
| acetyl | CSCC(C)CC(C)=O | CS[CH]C(C)CC(C)=O + [H] | 396 |

Deprotonation enthalpy:

| substituent | molecule | product | deprotonation enthalpy (kJ/mol) |
| --- | --- | --- | --- |
| formyl | O=CCOCCl | O=C[CH-]OCCl | 1475 |
| acetyl | CC(=O)COCCl | CC(=O)[CH-]OCCl | 1488 |
| carboxy | O=C(O)COCCl | O=C(O)[CH-]OCCl | 1505 |
| methoxycarbonyl | COC(=O)COCCl | COC(=O)[CH-]OCCl | 1519 |
| cyano | N#CCOCCl | N#C[CH-]OCCl | 1522 |

Hydration of the carbonyl group with O:

| substituent | molecule | product | reaction enthalpy (kJ/mol) |
| --- | --- | --- | --- |
| methoxycarbonyl | COC(=O)C(=O)C(=O)OC | COC(=O)C(O)(O)C(=O)OC | -68 |
| H | COC(=O)C=O | COC(=O)C(O)O | -48 |
| 2-hydroxyethyl | COC(=O)C(=O)CCO | COC(=O)C(O)(O)CCO | -38 |
| 4-methylphenyl | COC(=O)C(=O)c1ccc(C)cc1 | COC(=O)C(O)(O)c1ccc(C)cc1 | -30 |
| propynyl | CC#CC(=O)C(=O)OC | CC#CC(O)(O)C(=O)OC | -28 |